## Enthalpies of homolysis (calculated, isolated molecules, 298.15 K, some bonds left out, ±2 kJ/mol)

### CC(=O)NN1CC(C(=O)O)CC1=O

bond	radicals formed	enthalpy of homolysis (kJ/mol)
C-C	methyl radical ([CH3]) + O=[C]NN1CC(C(=O)O)CC1=O	378.7
C-N	acetyl radical (C[C]=O) + [NH]N1CC(C(=O)O)CC1=O	316.0
N-N	CC([NH])=O + O=C1CC(C(=O)O)C[N]1	343.5
C-C	CC(=O)NN1C[CH]CC1=O + O=[C]O	376.4
C-O	CC(=O)NN1CC([C]=O)CC1=O + hydroxyl radical ([OH])	458.0
C-H	[CH2]C(=O)NN1CC(C(=O)O)CC1=O + hydrogen atom ([H])	413.5
N-H	CC(=O)[N]N1CC(C(=O)O)CC1=O + hydrogen atom ([H])	385.2
C-H	CC(=O)NN1[CH]C(C(=O)O)CC1=O + hydrogen atom ([H])	398.0
C-H	CC(=O)NN1C[C](C(=O)O)CC1=O + hydrogen atom ([H])	379.3
O-H	CC(=O)NN1CC(C([O])=O)CC1=O + hydrogen atom ([H])	458.2
C-H	CC(=O)NN1CC(C(=O)O)[CH]C1=O + hydrogen atom ([H])	401.9

### ClC1C=CC(C2CC2)C=C1

bond	radicals formed	enthalpy of homolysis (kJ/mol)
C-Cl	chlorine atom ([Cl]) + [CH]1C=CC(C2CC2)C=C1	255.7
C-C	ClC1C=C[CH]C=C1 + [CH]1CC1	307.4
C-H	Cl[C]1C=CC(C2CC2)C=C1 + hydrogen atom ([H])	316.4
C-H	ClC1[C]=CC(C2CC2)C=C1 + hydrogen atom ([H])	466.6
C-H	ClC1C=[C]C(C2CC2)C=C1 + hydrogen atom ([H])	462.8
C-H	ClC1C=C[C](C2CC2)C=C1 + hydrogen atom ([H])	301.0
C-H	ClC1C=CC([C]2CC2)C=C1 + hydrogen atom ([H])	449.0
C-H	ClC1C=CC(C2[CH]C2)C=C1 + hydrogen atom ([H])	455.5

### BrC1CNCCO1

bond	radicals formed	enthalpy of homolysis (kJ/mol)
C-Br	bromine atom ([Br]) + [CH]1CNCCO1	302.0
C-H	Br[C]1CNCCO1 + hydrogen atom ([H])	413.1
N-H	BrC1C[N]CCO1 + hydrogen atom ([H])	406.8
C-H	BrC1CN[CH]CO1 + hydrogen atom ([H])	395.4
C-H	BrC1CNC[CH]O1 + hydrogen atom ([H])	410.4